## Geometry, computed (gas phase, Å, at the energy minimum)

21
C7H13N
H 0.378 -0.351 2.775
H 0.684 0.639 -2.933
C -0.051 -0.007 -2.456
H -0.995 1.746 0.988
C 1.277 -0.118 -0.469
C 1.397 0.394 0.958
H -1.640 -1.202 1.632
H -2.014 -0.373 -0.812
C -1.051 0.925 1.689
H 2.040 0.346 -1.096
H 0.173 -1.050 -2.730
H 1.544 1.475 0.934
C -1.041 -0.632 -0.389
H 2.287 -0.041 1.414
C -1.063 -0.455 1.106
H -1.036 0.243 -2.848
H -0.852 -1.696 -0.622
C 0.177 0.057 1.795
H -1.628 1.107 2.583
H 1.446 -1.209 -0.498
N -0.031 0.202 -1.022

Structure: CN1CC[C@H]2C[C@H]2C1

33
C11H20ClN
C -2.092 -0.716 -0.815
H 3.276 -0.060 -0.434
C 2.635 0.735 -0.852
H -1.844 -1.771 -0.967
H 1.368 -0.275 1.309
H 0.239 1.859 2.190
H -0.786 -0.000 -2.327
Cl -2.491 -2.035 2.908
C -0.229 1.114 1.541
H 2.325 -1.709 -2.046
H -1.105 1.197 -1.111
H -3.533 -1.141 0.693
H 0.506 -1.305 -0.503
H 1.475 2.388 -0.134
H -2.916 -0.498 -1.497
C 1.940 1.483 0.263
C 0.867 0.480 0.693
H -0.286 -0.284 3.173
N 1.510 0.199 -1.598
H -2.911 0.489 0.789
C 0.464 -0.214 -0.643
C -0.978 0.138 2.442
H -0.897 -1.667 1.263
H -0.924 1.667 0.909
C -0.899 0.133 -1.249
C -2.624 -0.549 0.607
H 3.251 1.362 -1.497
H 2.597 1.760 1.086
H -1.750 0.670 3.002
H 0.994 -1.170 -3.087
C -1.644 -1.002 1.691
H 2.587 -0.440 -3.261
C 1.873 -0.835 -2.539

Structure: CN1CC[C@H]2CC[C@@H](Cl)CCC[C@H]21